Conformers, computed (gas phase, atoms numbered as in the SMILES, hydrogens last, ±0.1 kcal/mol)

CO/C(=N\O)Nc1nsnc1Br

conformer,shape,relative energy (kcal/mol)
1,C1-O2-C3-N4 48°; C3-N4-O5-H16 179°; O2-C3-N6-C7 55°; C3-N6-C7-N8 -3°,0.00
2,C1-O2-C3-N4 -153°; C3-N4-O5-H16 180°; O2-C3-N6-C7 67°; C3-N6-C7-N8 -19°,1.02
3,C1-O2-C3-N4 -149°; C3-N4-O5-H16 -3°; O2-C3-N6-C7 65°; C3-N6-C7-N8 -19°,1.55
4,C1-O2-C3-N4 42°; C3-N4-O5-H16 176°; O2-C3-N6-C7 -159°; C3-N6-C7-N8 -8°,1.86
5,C1-O2-C3-N4 44°; C3-N4-O5-H16 179°; O2-C3-N6-C7 -168°; C3-N6-C7-N8 113°,3.08

CO/C(=N\O)c1cccc([C@@H](Oc2nnn[nH]2)N(C)C)c1

conformer,shape,relative energy (kcal/mol)
1,C1-O2-C3-N4 43°; C3-N4-O5-H25 -180°; O2-C3-C6-C7 12°; C9-C10-C11-O12 -174°; C10-C11-O12-C13 -131°,0.00
2,C1-O2-C3-N4 -44°; C3-N4-O5-H25 -180°; O2-C3-C6-C7 167°; C9-C10-C11-O12 -163°; C10-C11-O12-C13 -130°,0.04
3,C1-O2-C3-N4 43°; C3-N4-O5-H25 178°; O2-C3-C6-C7 -169°; C9-C10-C11-O12 111°; C10-C11-O12-C13 -79°,2.30
4,C1-O2-C3-N4 41°; C3-N4-O5-H25 178°; O2-C3-C6-C7 14°; C9-C10-C11-O12 -32°; C10-C11-O12-C13 -168°; hydrogen bond N17-H···N18 2.20 Å,2.67
5,C1-O2-C3-N4 42°; C3-N4-O5-H25 180°; O2-C3-C6-C7 -167°; C9-C10-C11-O12 -33°; C10-C11-O12-C13 -167°; hydrogen bond N17-H···N18 2.20 Å,2.76

CO/C(=N\O)c1ccccn1

conformer,shape,relative energy (kcal/mol)
1,C1-O2-C3-N4 141°; C3-N4-O5-H15 0°; O2-C3-C6-C7 159°,0.00
2,C1-O2-C3-N4 47°; C3-N4-O5-H15 -180°; O2-C3-C6-C7 -152°,1.31
3,C1-O2-C3-N4 45°; C3-N4-O5-H15 178°; O2-C3-C6-C7 14°,2.51

CO/C(=N\O)c1nnc[nH]1

conformer,shape,relative energy (kcal/mol)
1,C1-O2-C3-N4 180°; C3-N4-O5-H14 0°; O2-C3-C6-N7 0°,0.00
2,C1-O2-C3-N4 -180°; C3-N4-O5-H14 180°; O2-C3-C6-N7 0°,0.61
3,C1-O2-C3-N4 40°; C3-N4-O5-H14 180°; O2-C3-C6-N7 11°,2.13
4,C1-O2-C3-N4 41°; C3-N4-O5-H14 178°; O2-C3-C6-N7 -174°,4.32

CO/C(=N/O)c1nnn(C(=O)O)c1[N+](=O)[O-]

conformer,shape,relative energy (kcal/mol)
1,C1-O2-C3-N4 2°; C3-N4-O5-H20 -177°; O2-C3-C6-N7 41°; N8-N9-C10-O11 -167°; N9-C10-O12-H21 -3°; hydrogen bond O12-H···N8 2.01 Å,0.00
2,C1-O2-C3-N4 -2°; C3-N4-O5-H20 177°; O2-C3-C6-N7 -42°; N8-N9-C10-O11 154°; N9-C10-O12-H21 178°,1.49
3,C1-O2-C3-N4 -5°; C3-N4-O5-H20 -178°; O2-C3-C6-N7 143°; N8-N9-C10-O11 171°; N9-C10-O12-H21 2°; hydrogen bond O12-H···N8 2.02 Å,1.71
4,C1-O2-C3-N4 3°; C3-N4-O5-H20 178°; O2-C3-C6-N7 -160°; N8-N9-C10-O11 -176°; N9-C10-O12-H21 -1°; hydrogen bond O12-H···N8 2.02 Å,1.73
5,C1-O2-C3-N4 2°; C3-N4-O5-H20 -179°; O2-C3-C6-N7 45°; N8-N9-C10-O11 31°; N9-C10-O12-H21 -176°,2.42

CO/C(=N\O)c1nnon1

conformer,shape,relative energy (kcal/mol)
1,C1-O2-C3-N4 -41°; C3-N4-O5-H14 -179°; O2-C3-C6-N7 170°,0.00
2,C1-O2-C3-N4 -39°; C3-N4-O5-H14 -179°; O2-C3-C6-N7 -35°,0.59
3,C1-O2-C3-N4 -156°; C3-N4-O5-H14 -180°; O2-C3-C6-N7 45°,1.23
4,C1-O2-C3-N4 -135°; C3-N4-O5-H14 -1°; O2-C3-C6-N7 -168°,1.40
5,C1-O2-C3-N4 149°; C3-N4-O5-H14 0°; O2-C3-C6-N7 -39°,2.11